Reaction enthalpies from bond strengths (calculated, gas phase, 298.15 K, bond dissociation enthalpies in kcal/mol, ±0.6 kcal/mol)

C#Cc1cc(C(=O)OC)nc(SC)n1 + water, O → hydroxyacetylene, C#CO + COC(=O)c1ccnc(SC)n1
Broken: C-C in C#Cc1cc(C(=O)OC)nc(SC)n1 132.2, O-H in water, O 118.6
Formed: C-O in hydroxyacetylene, C#CO 122.4, C-H in COC(=O)c1ccnc(SC)n1 107.1
ΔH = 250.8 - 229.5 = 21.3 kcal/mol

C#Cc1cc(C=O)nc(C)n1 + water, O → C#Cc1cc(C(=O)O)nc(C)n1 + hydrogen, [H][H]
Broken: C-H in C#Cc1cc(C=O)nc(C)n1 93.8, O-H in water, O 118.6
Formed: C-O in C#Cc1cc(C(=O)O)nc(C)n1 113.1, H-H in hydrogen, [H][H] 104.1
ΔH = 212.4 - 217.2 = -4.8 kcal/mol

C#Cc1cc(CC)nc(C(=O)O)n1 + chlorine, ClCl → C#Cc1cc(C(C)Cl)nc(C(=O)O)n1 + hydrogen chloride, Cl
Broken: C-H in C#Cc1cc(CC)nc(C(=O)O)n1 90.7, Cl-Cl in chlorine, ClCl 57.8
Formed: C-Cl in C#Cc1cc(C(C)Cl)nc(C(=O)O)n1 74.3, H-Cl in hydrogen chloride, Cl 103.0
ΔH = 148.5 - 177.3 = -28.8 kcal/mol